**Reaction thermochemistry (computed, gas phase, 298.15 K, ±0.5 kcal/mol)**

{"reaction": "CC(O)COP(=O)(O)O + C = CCO + CCOP(=O)(O)O", "delta_h_kcal_per_mol": 10.7}
{"reaction": "CC(O)COP(=O)(O)O = CC(=O)COP(=O)(O)O + [H][H]", "delta_h_kcal_per_mol": 16.7}
{"reaction": "NCC(O)CS + ClCl = NC(Cl)C(O)CS + Cl", "delta_h_kcal_per_mol": -35.3}
{"reaction": "NCC(O)CS = NCC=CS + O", "delta_h_kcal_per_mol": 12.5}